# Calculated enthalpies of isomers (isolated molecules, 298.15 K, ±0.4 kcal/mol)

## C8H12N2O2S

| isomer | relative enthalpy (kcal/mol) |
| --- | --- |
| CNc1cccc(S(N)(=O)=O)c1C | 0.0 |
| CC(C)(c1ccncn1)S(C)(=O)=O | 0.4 |
| c1nsc(OC[C@@H]2CCCOC2)n1 | 10.4 |

## C8H8N8O4S

| isomer | relative enthalpy (kcal/mol) |
| --- | --- |
| N#Cc1nnc(S(=O)(=O)Nc2n[nH]c(CN)c2/C=N/O)o1 | 0.0 |
| N#Cc1nnc(S(=O)(=O)Nc2n[nH]c(CN)c2/C=N\O)o1 | 1.4 |